## Reaction enthalpies from bond strengths, computed (gas phase, 298.15 K, bond dissociation enthalpies in kcal/mol, ±0.5 kcal/mol)

CC(N)(O)C(N)=O + OO -> NO + CC(O)(O)C(N)=O
Broken: N-C in CC(N)(O)C(N)=O 79.5, O-O in OO 50.1
Formed: N-O in NO 63.6, C-O in CC(O)(O)C(N)=O 88.6
ΔH = 129.6 - 152.2 = -22.6 kcal/mol

CC(=O)NC1CCCC(OC(C)=O)O1 + Br -> CBr + CC(=O)OC1CCCC(NC=O)O1
Broken: C-C in CC(=O)NC1CCCC(OC(C)=O)O1 88.6, Br-H in Br 87.2
Formed: C-Br in CBr 70.2, C-H in CC(=O)OC1CCCC(NC=O)O1 93.9
ΔH = 175.8 - 164.1 = 11.7 kcal/mol